Calculated proton affinities (isolated molecules, 298.15 K, from a machine-learned potential, ±0.6 kcal/mol)

CSc1ccc2c(SC)c[nH]c2c1

ion formed                  atom  proton affinity (kcal/mol)
CSc1ccc2c([SH+]C)c[nH]c2c1  S     208.1
CSc1c[nH]c2cc([SH+]C)ccc12  S     207.2

Cc1c[nH]c2cc(C(=O)O)ccc12

ion formed                     atom  proton affinity (kcal/mol)
Cc1c[nH]c2cc(C(O)=[OH+])ccc12  O     208.3

Cc1c[nH]c2cc(C(N)=O)ccc12

ion formed                     atom  proton affinity (kcal/mol)
Cc1c[nH]c2cc(C(N)=[OH+])ccc12  O     220.8

Cc1c[nH]c2cc(C=O)ccc12

ion formed                  atom  proton affinity (kcal/mol)
Cc1c[nH]c2cc(C=[OH+])ccc12  O     214.2